Calculated reaction enthalpies from bond strengths (isolated molecules, 298.15 K, bond dissociation enthalpies in kcal/mol, ±0.5 kcal/mol):

O=[N+]([O-])c1ccc(C2CC2)s1 + Cl → Clc1ccc(C2CC2)s1 + O=[NH+][O-]; broken C-N in O=[N+]([O-])c1ccc(C2CC2)s1 75.1, Cl-H in Cl 103.0; formed C-Cl in Clc1ccc(C2CC2)s1 97.7, N-H in O=[NH+][O-] 70.4; ΔH 178.1 - 168.1 = 10.0 kcal/mol

Sc1ccc(S)s1 + Cl → Sc1cc(Cl)c(S)s1 + [H][H]; broken C-H in Sc1ccc(S)s1 116.1, Cl-H in Cl 103.0; formed C-Cl in Sc1cc(Cl)c(S)s1 98.0, H-H in [H][H] 104.1; ΔH 219.1 - 202.1 = 17.0 kcal/mol